**Enthalpies of homolysis (calculated, gas phase, 298.15 K, some bonds left out, ±0.5 kcal/mol)**

CSCC(C)(C)C(N)=O:

bond  radicals formed                             enthalpy of homolysis (kcal/mol)
N-H   CSCC(C)(C)C([NH])=O + hydrogen atom ([H])   108.6
C-H   [CH2]C(C)(CSC)C(N)=O + hydrogen atom ([H])  102.6
C-N   CSCC(C)(C)[C]=O + amino radical ([NH2])     97.8
C-H   [CH2]SCC(C)(C)C(N)=O + hydrogen atom ([H])  94.2
C-H   CS[CH]C(C)(C)C(N)=O + hydrogen atom ([H])   91.4
C-C   CSC[C](C)C + N[C]=O                         82.1
C-C   CSC[C](C)C(N)=O + methyl radical ([CH3])    78.7
C-C   [CH2]SC + C[C](C)C(N)=O                     72.7
C-S   methyl radical ([CH3]) + CC(C)(C[S])C(N)=O  72.5
C-S   C[S] + [CH2]C(C)(C)C(N)=O                   72.3

CCCC(=O)Nc1cccc(C(N)=O)c1:

bond  radicals formed                                        enthalpy of homolysis (kcal/mol)
C-H   CCCC(=O)Nc1[c]ccc(C(N)=O)c1 + hydrogen atom ([H])      113.2
C-H   CCCC(=O)Nc1c[c]cc(C(N)=O)c1 + hydrogen atom ([H])      112.9
C-H   CCCC(=O)Nc1cc[c]c(C(N)=O)c1 + hydrogen atom ([H])      111.7
C-N   CCCC([NH])=O + NC(=O)c1c[c]ccc1                        111.1
N-H   CCCC(=O)Nc1cccc(C([NH])=O)c1 + hydrogen atom ([H])     110.9
C-H   CCCC(=O)Nc1[c]c(C(N)=O)ccc1 + hydrogen atom ([H])      110.2
C-H   [CH2]CCC(=O)Nc1cccc(C(N)=O)c1 + hydrogen atom ([H])    101.9
C-C   CCCC(=O)Nc1c[c]ccc1 + N[C]=O                           101.2
C-H   C[CH]CC(=O)Nc1cccc(C(N)=O)c1 + hydrogen atom ([H])     98.8
C-N   CCCC(=O)Nc1cccc([C]=O)c1 + amino radical ([NH2])       98.7
N-H   CCCC(=O)[N]c1cccc(C(N)=O)c1 + hydrogen atom ([H])      96.9
C-H   CC[CH]C(=O)Nc1cccc(C(N)=O)c1 + hydrogen atom ([H])     93.6
C-C   methyl radical ([CH3]) + [CH2]CC(=O)Nc1cccc(C(N)=O)c1  90.2
C-C   [CH2]CC + NC(=O)c1cccc(N[C]=O)c1                       88.2
C-C   ethyl radical ([CH2]C) + [CH2]C(=O)Nc1cccc(C(N)=O)c1   85.4
C-N   CCC[C]=O + [NH]c1cccc(C(N)=O)c1                        84.3

CC(=O)NC1CCN(N(C)C)C1:

bond  radicals formed                                  enthalpy of homolysis (kcal/mol)
N-H   CC(=O)[N]C1CCN(N(C)C)C1 + hydrogen atom ([H])    108.0
C-H   CC(=O)NC1[CH]CN(N(C)C)C1 + hydrogen atom ([H])   98.6
C-H   [CH2]C(=O)NC1CCN(N(C)C)C1 + hydrogen atom ([H])  98.3
C-N   acetyl radical (C[C]=O) + CN(C)N1CCC([NH])C1     96.8
C-N   CC([NH])=O + CN(C)N1C[CH]CC1                     95.4
C-H   CC(=O)N[C]1CCN(N(C)C)C1 + hydrogen atom ([H])    94.3
C-H   [CH2]N(C)N1CCC(NC(C)=O)C1 + hydrogen atom ([H])  93.6
C-H   CC(=O)NC1[CH]N(N(C)C)CC1 + hydrogen atom ([H])   91.1
C-H   CC(=O)NC1C[CH]N(N(C)C)C1 + hydrogen atom ([H])   91.0
C-C   methyl radical ([CH3]) + CN(C)N1CCC(N[C]=O)C1    88.1
C-N   C[N]N1CCC(NC(C)=O)C1 + methyl radical ([CH3])    62.8
N-N   CC(=O)NC1CC[N]C1 + C[N]C                         55.2

CS(=O)(=O)CC(=O)COS(C)(=O)=O:

bond  radicals formed                                         enthalpy of homolysis (kcal/mol)
C-H   [CH2]S(=O)(=O)CC(=O)COS(C)(=O)=O + hydrogen atom ([H])  104.7
C-H   [CH2]S(=O)(=O)OCC(=O)CS(C)(=O)=O + hydrogen atom ([H])  104.5
C-H   CS(=O)(=O)[CH]C(=O)COS(C)(=O)=O + hydrogen atom ([H])   99.8
C-H   CS(=O)(=O)CC(=O)[CH]OS(C)(=O)=O + hydrogen atom ([H])   87.4
C-C   [CH2]S(C)(=O)=O + CS(=O)(=O)OC[C]=O                     86.7
C-C   CS(=O)(=O)C[C]=O + [CH2]OS(C)(=O)=O                     85.6
O-S   CS(=O)(=O)CC(=O)C[O] + C[S](=O)=O                       80.6
C-O   [CH2]C(=O)CS(C)(=O)=O + CS([O])(=O)=O                   79.6
C-S   CS(=O)(=O)CC(=O)CO[S](=O)=O + methyl radical ([CH3])    78.6
C-S   methyl radical ([CH3]) + CS(=O)(=O)OCC(=O)C[S](=O)=O    74.7
C-S   C[S](=O)=O + [CH2]C(=O)COS(C)(=O)=O                     64.8

O=C(O)N1CCOC(O)C1:

bond  radicals formed                              enthalpy of homolysis (kcal/mol)
O-H   [O]C(=O)N1CCOC(O)C1 + hydrogen atom ([H])    108.6
C-O   O=[C]N1CCOC(O)C1 + hydroxyl radical ([OH])   108.2
O-H   [O]C1CN(C(=O)O)CCO1 + hydrogen atom ([H])    106.1
C-O   O=C(O)N1C[CH]OCC1 + hydroxyl radical ([OH])  99.7
C-H   O=C(O)N1C[CH]OC(O)C1 + hydrogen atom ([H])   97.7
C-N   O=[C]O + OC1C[N]CCO1                         97.1
C-H   O=C(O)N1[CH]C(O)OCC1 + hydrogen atom ([H])   95.2
C-H   O=C(O)N1[CH]COC(O)C1 + hydrogen atom ([H])   95.0
C-H   O=C(O)N1CCO[C](O)C1 + hydrogen atom ([H])    95.0

CC(=O)C=C(O)C=O:

bond  radicals formed                            enthalpy of homolysis (kcal/mol)
C-O   CC(=O)C=[C]C=O + hydroxyl radical ([OH])   118.5
C-H   CC(=O)[C]=C(O)C=O + hydrogen atom ([H])    116.5
C-C   acetyl radical (C[C]=O) + [CH]=C(O)C=O     102.8
O-H   CC(=O)C=C([O])C=O + hydrogen atom ([H])    96.4
C-H   [CH2]C(=O)C=C(O)C=O + hydrogen atom ([H])  95.9
C-H   CC(=O)C=C(O)[C]=O + hydrogen atom ([H])    92.9
C-C   methyl radical ([CH3]) + O=[C]C=C(O)C=O    87.9